# Conformers, calculated (gas phase, atoms numbered as in the SMILES, hydrogens last, from a machine-learned potential, ±0.1 kcal/mol)

## CC[C@@H]1C[C@]2(F)CCCC[C@H]2S1

{"conformer": "1", "shape": "C1-C2-C3-C4 -178°; C4 on C5 equatorial; F6 on C5 axial; S12 on C11 equatorial", "energy_above_the_lowest_kcal_per_mol": 0.00}
{"conformer": "2", "shape": "C1-C2-C3-C4 -63°; C4 on C5 equatorial; F6 on C5 axial; S12 on C11 equatorial", "energy_above_the_lowest_kcal_per_mol": 0.46}
{"conformer": "3", "shape": "C1-C2-C3-C4 57°; C4 on C5 equatorial; F6 on C5 axial; S12 on C11 equatorial", "energy_above_the_lowest_kcal_per_mol": 1.16}
{"conformer": "4", "shape": "C1-C2-C3-C4 -179°", "energy_above_the_lowest_kcal_per_mol": 5.09}
{"conformer": "5", "shape": "C1-C2-C3-C4 -65°", "energy_above_the_lowest_kcal_per_mol": 5.53}

## CC[C@@H]1C[C@@]2(NC(C)=O)OCO[C@H]2C[C@@H](/C=N/O)N1

{"conformer": "1", "shape": "C1-C2-C3-C4 -72°; C4-C5-N6-C7 -73°; C5-N6-C7-C8 176°; C14-C15-C16-N17 146°; C16-N17-O18-H39 180°", "energy_above_the_lowest_kcal_per_mol": 0.00}
{"conformer": "2", "shape": "C1-C2-C3-C4 64°; C4-C5-N6-C7 -68°; C5-N6-C7-C8 -178°; C14-C15-C16-N17 2°; C16-N17-O18-H39 180°", "energy_above_the_lowest_kcal_per_mol": 2.45}
{"conformer": "3", "shape": "C1-C2-C3-C4 -177°; C4-C5-N6-C7 -68°; C5-N6-C7-C8 -178°; C14-C15-C16-N17 -16°; C16-N17-O18-H39 -180°", "energy_above_the_lowest_kcal_per_mol": 2.93}
{"conformer": "4", "shape": "C1-C2-C3-C4 -176°; C4-C5-N6-C7 59°; C5-N6-C7-C8 173°; C14-C15-C16-N17 -122°; C16-N17-O18-H39 180°", "energy_above_the_lowest_kcal_per_mol": 4.24}
{"conformer": "5", "shape": "C1-C2-C3-C4 -68°; C4-C5-N6-C7 59°; C5-N6-C7-C8 168°; C14-C15-C16-N17 -121°; C16-N17-O18-H39 -180°", "energy_above_the_lowest_kcal_per_mol": 4.49}

## CC[C@@H]1C[C@]2(NC(C)=O)OCO[C@@H]2C[C@@H](/C=N\O)N1

{"conformer": "1", "shape": "C1-C2-C3-C4 -168°; C4-C5-N6-C7 72°; C5-N6-C7-C8 -172°; C14-C15-C16-N17 -160°; C16-N17-O18-H39 178°", "energy_above_the_lowest_kcal_per_mol": 0.00}
{"conformer": "2", "shape": "C1-C2-C3-C4 -168°; C4-C5-N6-C7 69°; C5-N6-C7-C8 -171°; C14-C15-C16-N17 -74°; C16-N17-O18-H39 -177°", "energy_above_the_lowest_kcal_per_mol": 0.52}
{"conformer": "3", "shape": "C1-C2-C3-C4 -67°; C4-C5-N6-C7 69°; C5-N6-C7-C8 -173°; C14-C15-C16-N17 -73°; C16-N17-O18-H39 -177°", "energy_above_the_lowest_kcal_per_mol": 1.15}
{"conformer": "4", "shape": "C1-C2-C3-C4 61°; C4-C5-N6-C7 -49°; C5-N6-C7-C8 -170°; C14-C15-C16-N17 -58°; C16-N17-O18-H39 -177°", "energy_above_the_lowest_kcal_per_mol": 1.90}
{"conformer": "5", "shape": "C1-C2-C3-C4 -170°; C4-C5-N6-C7 73°; C5-N6-C7-C8 -177°; C14-C15-C16-N17 79°; C16-N17-O18-H39 13°; hydrogen bond O18-H···N19 1.84 Å", "energy_above_the_lowest_kcal_per_mol": 2.15}

## CC[C@@H]1C[C@@]23CC[C@](F)(C(=O)OC)[C@@H]2[C@@]3(C(C)C)C[C@@H]1P(C)C

{"conformer": "1", "shape": "C1-C2-C3-C4 -77°; C7-C8-C10-O11 -12°; C8-C10-O12-C13 179°; C14-C15-C16-C17 -148°; C19-C20-P21-C22 169°", "energy_above_the_lowest_kcal_per_mol": 0.00}
{"conformer": "2", "shape": "C1-C2-C3-C4 -78°; C7-C8-C10-O11 -128°; C8-C10-O12-C13 177°; C14-C15-C16-C17 -145°; C19-C20-P21-C22 69°", "energy_above_the_lowest_kcal_per_mol": 1.57}
{"conformer": "3", "shape": "C1-C2-C3-C4 -73°; C7-C8-C10-O11 -10°; C8-C10-O12-C13 179°; C14-C15-C16-C17 88°; C19-C20-P21-C22 76°", "energy_above_the_lowest_kcal_per_mol": 1.59}
{"conformer": "4", "shape": "C1-C2-C3-C4 -175°; C7-C8-C10-O11 -10°; C8-C10-O12-C13 179°; C14-C15-C16-C17 -150°; C19-C20-P21-C22 161°", "energy_above_the_lowest_kcal_per_mol": 3.07}
{"conformer": "5", "shape": "C1-C2-C3-C4 -169°; C7-C8-C10-O11 -10°; C8-C10-O12-C13 179°; C14-C15-C16-C17 84°; C19-C20-P21-C22 -103°", "energy_above_the_lowest_kcal_per_mol": 5.84}

## CC[C@@H]1C[C@@]23CCC(OC)(OC)[C@@H]2OC[C@@H]3C[C@@H]1C

{"conformer": "1", "shape": "C1-C2-C3-C4 -56°; C7-C8-O9-C10 175°; C7-C8-O11-C12 55°; C2 on C3 axial; C6 on C5 axial; C13 on C5 equatorial; C15 on C16 equatorial; C19 on C18 equatorial", "energy_above_the_lowest_kcal_per_mol": 0.00}
{"conformer": "2", "shape": "C1-C2-C3-C4 -47°; C7-C8-O9-C10 -69°; C7-C8-O11-C12 -172°; C2 on C3 axial; C6 on C5 axial; C13 on C5 equatorial; C15 on C16 equatorial; C19 on C18 equatorial", "energy_above_the_lowest_kcal_per_mol": 1.27}
{"conformer": "3", "shape": "C1-C2-C3-C4 -55°; C7-C8-O9-C10 -172°; C7-C8-O11-C12 -142°; C2 on C3 axial; C6 on C5 axial; C13 on C5 equatorial; C15 on C16 equatorial; C19 on C18 equatorial", "energy_above_the_lowest_kcal_per_mol": 2.50}
{"conformer": "4", "shape": "C1-C2-C3-C4 -174°; C7-C8-O9-C10 -167°; C7-C8-O11-C12 -64°", "energy_above_the_lowest_kcal_per_mol": 2.50}
{"conformer": "5", "shape": "C1-C2-C3-C4 -63°; C7-C8-O9-C10 -64°; C7-C8-O11-C12 -167°", "energy_above_the_lowest_kcal_per_mol": 2.65}

## CC[C@@H]1C[C@@]23CCC(OC)(OC)[C@@H]2OC[C@H]3C[C@H]1C

{"conformer": "1", "shape": "C1-C2-C3-C4 -59°; C7-C8-O9-C10 -168°; C7-C8-O11-C12 -61°; C2 on C3 equatorial; C6 on C5 equatorial; C13 on C5 axial; C15 on C16 equatorial; C19 on C18 equatorial", "energy_above_the_lowest_kcal_per_mol": 0.00}
{"conformer": "2", "shape": "C1-C2-C3-C4 68°; C7-C8-O9-C10 -168°; C7-C8-O11-C12 -63°; C2 on C3 equatorial; C6 on C5 equatorial; C13 on C5 axial; C15 on C16 equatorial; C19 on C18 equatorial", "energy_above_the_lowest_kcal_per_mol": 0.15}
{"conformer": "3", "shape": "C1-C2-C3-C4 -142°; C7-C8-O9-C10 -169°; C7-C8-O11-C12 -62°; C2 on C3 equatorial; C6 on C5 equatorial; C13 on C5 axial; C15 on C16 equatorial; C19 on C18 equatorial", "energy_above_the_lowest_kcal_per_mol": 1.35}
{"conformer": "4", "shape": "C1-C2-C3-C4 69°; C7-C8-O9-C10 -29°; C7-C8-O11-C12 -67°; C2 on C3 equatorial; C6 on C5 equatorial; C13 on C5 axial; C15 on C16 equatorial; C19 on C18 equatorial", "energy_above_the_lowest_kcal_per_mol": 4.12}
{"conformer": "5", "shape": "C1-C2-C3-C4 -59°; C7-C8-O9-C10 -60°; C7-C8-O11-C12 -175°; C2 on C3 equatorial; C6 on C5 equatorial; C13 on C5 axial; C15 on C16 equatorial; C19 on C18 equatorial", "energy_above_the_lowest_kcal_per_mol": 5.10}